**Geometry and vibrations, calculated (gas phase, Å, at the energy minimum)**

OC/C(=N\[C@@]1(/C=N/O)CCO1)c1nnon1, C7H9N5O4

25
OC/C(=N\[C@@]1(/C=N/O)CCO1)c1nnon1 C7H9N5O4
C -0.8909 1.1343 -0.2221
C 0.5984 -0.7273 -0.0832
H 0.8984 0.9220 1.8722
C -2.0278 1.7056 -0.9730
H -1.1502 2.6874 1.2010
O -0.1586 -3.6318 1.9327
N -0.5123 -0.0131 -0.6200
C 2.6590 -0.6374 -0.3667
N -3.4886 1.8990 -2.5077
O -3.6112 2.9509 -1.5768
N -2.6672 2.7864 -0.6317
H 0.0718 -4.5383 1.7172
H 0.4645 2.6121 0.5057
C 0.1010 -1.6786 0.9668
H 1.5487 -2.3939 -1.2148
O 1.6980 0.0802 0.4529
N 0.3497 -2.9196 0.8473
C -0.3552 2.0074 0.9050
H 1.3433 -0.8630 -2.1177
O 0.0248 1.2910 2.0491
H 3.2542 -1.3120 0.2459
H 3.3002 0.0524 -0.9084
C 1.5342 -1.3127 -1.1488
N -2.5466 1.1680 -2.1418
H -0.4378 -1.2691 1.8167

Harmonic vibrations (cm^-1): 31, 40, 63, 73, 93, 131, 153, 187, 201, 225, 236, 258, 315, 359, 398, 424, 428, 471, 510, 559, 618, 644, 658, 662, 720, 751, 803, 823, 890, 935, 949, 960, 969, 986, 1000, 1005, 1024, 1042, 1066, 1100, 1141, 1171, 1206, 1227, 1257, 1258, 1287, 1294, 1336, 1352, 1410, 1440, 1456, 1488, 1491, 1493, 1534, 1562, 1694, 1713, 3029, 3072, 3114, 3124, 3135, 3144, 3188, 3733, 3840
Zero-point energy: 478 kJ/mol
Entropy at 298.15 K (vibrations below 60 cm^-1 counted as 60): 512.0 J/(mol K)
Rotational constants (GHz): 0.916, 0.293, 0.281

OC/C(=N\[C@@]1(/C=N\O)CCO1)c1nnon1, C7H9N5O4

25
OC/C(=N\[C@@]1(/C=N\O)CCO1)c1nnon1 C7H9N5O4
C 2.5368 -0.2348 -0.7060
C 0.8283 -2.0656 -0.4020
C -1.8021 1.4581 -0.3489
C -2.5707 0.3383 -1.0480
N 2.9854 1.0546 -0.9519
N -0.9800 1.0301 2.6904
O 4.5790 -0.3719 -1.1904
H 1.7466 -2.6035 -0.1769
H -2.4861 0.2968 -2.1314
N 3.4971 -1.1002 -0.8551
N 0.4228 0.4188 -0.0260
O -0.5921 2.2583 2.1478
C 1.1470 -0.5787 -0.3371
O -1.7333 -0.6701 -0.4242
C -1.1361 0.1453 1.7874
H 0.5611 -2.3043 -1.4373
H -2.3675 2.0634 0.3496
H -3.6084 0.2157 -0.7465
H -0.9973 -2.2277 0.1614
H -1.2008 2.0904 -0.9932
H -0.5015 2.8081 2.9292
C -0.9683 0.3356 0.3016
H -1.4166 -0.8384 2.1371
N 4.1971 0.9841 -1.2386
O -0.1406 -2.5025 0.5089

Harmonic vibrations (cm^-1): 28, 41, 54, 64, 96, 99, 143, 179, 192, 226, 239, 265, 334, 354, 389, 426, 470, 490, 546, 586, 620, 659, 663, 670, 749, 768, 807, 824, 858, 881, 930, 954, 959, 982, 995, 1001, 1020, 1042, 1064, 1098, 1150, 1169, 1191, 1215, 1251, 1260, 1274, 1321, 1334, 1354, 1382, 1409, 1458, 1484, 1492, 1494, 1538, 1562, 1702, 1712, 3014, 3072, 3117, 3118, 3128, 3186, 3207, 3738, 3840
Zero-point energy: 478 kJ/mol
Entropy at 298.15 K (vibrations below 60 cm^-1 counted as 60): 514.1 J/(mol K)
Rotational constants (GHz): 0.857, 0.347, 0.307

OC/C(=N/O)[C@@H]1CCC[C@@H](CNc2cnoc2)SCC1, C13H21N3O3S

41
OC/C(=N/O)[C@@H]1CCC[C@@H](CNc2cnoc2)SCC1 C13H21N3O3S
H 1.8288 -2.0341 4.6764
H 1.5296 1.1143 -5.6267
H -0.2438 -2.5400 0.6456
C -0.9512 1.5996 -1.7933
H -0.2901 2.4791 -4.2698
C -0.6364 -0.9289 -2.3001
O 1.7652 -1.0453 6.4880
C -0.0481 1.4646 -4.5996
H -1.4315 -0.9002 -3.0509
C -0.5663 -0.5538 1.2869
H -1.8969 2.5418 -0.1121
C -0.0024 0.4651 -2.1809
H -0.4096 2.5405 -1.9127
O 0.6734 1.5213 -5.8024
H -1.4371 -2.5881 -1.2596
C -1.1856 -1.5546 -1.0175
H 0.8056 -1.3891 -0.1532
C -0.2221 -1.5506 0.1811
C -1.4913 1.5622 -0.3611
C 0.4661 -0.2642 4.8616
H -0.2913 1.3535 6.2445
H 0.1375 -1.5934 -2.6905
N -0.2454 -0.0888 3.6794
H 0.7812 0.4205 -1.4245
C 1.3814 -1.2100 5.2006
S -0.2456 1.2002 0.9055
H -2.1296 -1.0903 -0.7320
H 3.3636 -0.4858 -3.1090
O 2.4929 -0.3156 -2.7432
H -1.0002 0.9491 -4.7673
C 0.6820 0.7535 -3.4914
H 1.3006 -0.7060 2.3571
H 0.0933 -1.9214 2.7850
H -2.3011 0.8476 -0.2409
H -0.3722 0.8848 3.4398
N 1.8650 0.3778 -3.7882
H -1.8058 1.6404 -2.4753
C 0.2285 -0.8632 2.5488
N 1.1019 0.0458 7.0148
H -1.6292 -0.6356 1.5292
C 0.3359 0.4975 6.0580

Harmonic vibrations (cm^-1): 21, 34, 41, 48, 69, 86, 115, 119, 142, 157, 174, 193, 216, 235, 254, 272, 287, 310, 319, 334, 337, 367, 390, 406, 428, 457, 468, 529, 572, 592, 596, 632, 649, 672, 680, 708, 740, 764, 785, 794, 865, 876, 879, 909, 917, 928, 962, 978, 998, 1009, 1011, 1027, 1037, 1059, 1081, 1107, 1114, 1123, 1132, 1141, 1154, 1168, 1210, 1218, 1223, 1229, 1249, 1268, 1276, 1281, 1296, 1309, 1311, 1327, 1338, 1340, 1356, 1371, 1378, 1392, 1400, 1407, 1423, 1427, 1470, 1472, 1484, 1485, 1491, 1494, 1512, 1516, 1520, 1522, 1679, 1713, 2956, 3006, 3020, 3021, 3022, 3037, 3039, 3048, 3050, 3065, 3065, 3072, 3073, 3087, 3092, 3132, 3247, 3283, 3545, 3755, 3842
Zero-point energy: 905 kJ/mol
Entropy at 298.15 K (vibrations below 60 cm^-1 counted as 60): 612.6 J/(mol K)
Rotational constants (GHz): 0.794, 0.109, 0.107